Bond strengths of C=COC(Cl)C=Cc1ccc([N+](=O)[O-])cc1, computed (isolated molecules, 298.15 K, some bonds left out, from a machine-learned potential, ±0.6 kcal/mol):

| bond | radicals formed | bond dissociation enthalpy (kcal/mol) |
| --- | --- | --- |
| C-O | vinyl radical, [CH]=C + [O]C(Cl)C=Cc1ccc([N+](=O)[O-])cc1 | 101.0 |
| C-O | C=C[O] + O=[N+]([O-])c1ccc(C=C[CH]Cl)cc1 | 46.3 |
| C-Cl | C=CO[CH]C=Cc1ccc([N+](=O)[O-])cc1 + chlorine atom, [Cl] | 63.1 |
| C-C | C=CO[CH]Cl + [CH]=Cc1ccc([N+](=O)[O-])cc1 | 100.0 |
| C-C | [CH]=CC(Cl)OC=C + O=[N+]([O-])c1cc[c]cc1 | 117.9 |
| C-H | [CH]=COC(Cl)C=Cc1ccc([N+](=O)[O-])cc1 + hydrogen atom, [H] | 114.0 |
| C-H | C=[C]OC(Cl)C=Cc1ccc([N+](=O)[O-])cc1 + hydrogen atom, [H] | 110.5 |
| C-H | C=CO[C](Cl)C=Cc1ccc([N+](=O)[O-])cc1 + hydrogen atom, [H] | 80.4 |
| C-H | C=COC(Cl)[C]=Cc1ccc([N+](=O)[O-])cc1 + hydrogen atom, [H] | 110.9 |
| C-H | C=COC(Cl)C=[C]c1ccc([N+](=O)[O-])cc1 + hydrogen atom, [H] | 103.4 |
| C-H | C=COC(Cl)C=Cc1[c]cc([N+](=O)[O-])cc1 + hydrogen atom, [H] | 113.3 |
| C-H | C=COC(Cl)C=Cc1c[c]c([N+](=O)[O-])cc1 + hydrogen atom, [H] | 115.7 |